Tautomeric equilibria, calculated (gas phase, 298.15 K, from a machine-learned potential, ±0.014 eV)

| tautomer A | tautomer B | ΔH (A to B) (eV) | ΔG (A to B) (eV) | B at equilibrium (%) |
| --- | --- | --- | --- | --- |
| CC(C)CCC[N+](=O)[O-] | CC(C)CCC=[N+]([O-])O | 0.512 | 0.503 | <1 |
| CCCC(=O)OC | CCC=C(O)OC | 1.122 | 1.111 | <1 |
| CCCCC=O | CCCC=CO | 0.369 | 0.379 | <1 |